# Bond strengths of FC(F)(F)c1ccc(CCCCl)cc1 (computed, gas phase, 298.15 K, ±0.6 kcal/mol)

bond: radicals formed, bond dissociation enthalpy (kcal/mol)
C-F: [F] (fluorine atom) + F[C](F)c1ccc(CCCCl)cc1, 119.5
C-H: FC(F)(F)c1[c]cc(CCCCl)cc1 + [H] (hydrogen atom), 114.0
C-H: FC(F)(F)c1c[c]c(CCCCl)cc1 + [H] (hydrogen atom), 113.0
C-C: F[C](F)F + ClCCCc1cc[c]cc1, 111.0
C-C: FC(F)(F)c1cc[c]cc1 + [CH2]CCCl, 104.6
C-H: FC(F)(F)c1ccc(C[CH]CCl)cc1 + [H] (hydrogen atom), 98.8
C-H: FC(F)(F)c1ccc(CC[CH]Cl)cc1 + [H] (hydrogen atom), 97.9
C-C: [CH2]Cc1ccc(C(F)(F)F)cc1 + [CH2]Cl, 90.0
C-H: FC(F)(F)c1ccc([CH]CCCl)cc1 + [H] (hydrogen atom), 89.4
C-Cl: [CH2]CCc1ccc(C(F)(F)F)cc1 + [Cl] (chlorine atom), 85.9
C-C: [CH2]c1ccc(C(F)(F)F)cc1 + [CH2]CCl, 78.2